A relaxed molecule, computed positions (Å). Atoms in the order of the SMILES, hydrogens last

atom	x (Å)	y (Å)	z (Å)
N1	1.799	2.076	1.982
C2	0.706	2.122	1.603
C3	-0.676	2.130	1.121
C4	-1.516	1.036	1.742
C5	-1.205	-0.261	1.765
C6	0.044	-0.870	1.192
C7	0.046	-2.385	1.340
O8	-0.860	-3.032	1.800
C9	0.278	-0.566	-0.275
C10	-0.749	-0.762	-1.200
C11	-0.547	-0.519	-2.551
C12	0.700	-0.078	-2.980
Cl13	0.959	0.235	-4.661
C14	1.738	0.119	-2.080
C15	1.520	-0.129	-0.728
H16	-0.646	2.025	0.034
H17	-1.102	3.106	1.341
H18	-2.447	1.354	2.191
H19	-1.891	-0.953	2.235
H20	0.922	-0.516	1.744
H21	0.961	-2.873	0.964
H22	-1.718	-1.104	-0.860
H23	-1.340	-0.668	-3.268
H24	2.698	0.467	-2.432
H25	2.320	0.044	-0.021

SMILES: N#CC/C=C\[C@@H](C=O)c1ccc(Cl)cc1